## Computed deprotonation enthalpies of C#CC1C=CCOO1 (isolated molecules, 298.15 K, ±0.5 kcal/mol)

ion formed       atom  deprotonation enthalpy (kcal/mol)
[C-]#CC1C=CCOO1  C     370.1